Tautomeric equilibria, calculated (isolated molecules, 298.15 K, machine-learned potential, ±0.4 kcal/mol)

| tautomer A | tautomer B | ΔH (A to B) (kcal/mol) | ΔG (A to B) (kcal/mol) | B at equilibrium (%) |
| --- | --- | --- | --- | --- |
| COC(C)OC(C)=O | C=C(O)OC(C)OC | 26.0 | 27.2 | <1 |